**Conformers, computed (isolated molecules, atoms numbered as in the SMILES, hydrogens last, from a machine-learned potential, ±0.1 kcal/mol)**

Fc1ccc(C/C=C/C2CCC2)cc1

| conformer | shape | relative energy (kcal/mol) |
| --- | --- | --- |
| 1 | C4-C5-C6-C7 -89°; C5-C6-C7-C8 2°; C7-C8-C9-C10 129° | 0.00 |
| 2 | C4-C5-C6-C7 -115°; C5-C6-C7-C8 -117°; C7-C8-C9-C10 -125° | 0.09 |
| 3 | C4-C5-C6-C7 -111°; C5-C6-C7-C8 -120°; C7-C8-C9-C10 -130° | 0.11 |
| 4 | C4-C5-C6-C7 -124°; C5-C6-C7-C8 -113°; C7-C8-C9-C10 -63° | 1.93 |

Fc1ccc(C/C=C\S)cc1

| conformer | shape | relative energy (kcal/mol) |
| --- | --- | --- |
| 1 | C4-C5-C6-C7 -118°; C5-C6-C7-C8 -111°; C7-C8-S9-H18 -178° | 0.00 |
| 2 | C4-C5-C6-C7 148°; C5-C6-C7-C8 95°; C7-C8-S9-H18 -13° | 0.55 |
| 3 | C4-C5-C6-C7 -150°; C5-C6-C7-C8 71°; C7-C8-S9-H18 -15° | 0.68 |

Fc1ccc(C/C=C\[SiH3])cc1

| conformer | shape | relative energy (kcal/mol) |
| --- | --- | --- |
| 1 | C4-C5-C6-C7 -58°; C5-C6-C7-C8 119° | 0.00 |
| 2 | C4-C5-C6-C7 124°; C5-C6-C7-C8 114° | 0.02 |
| 3 | C4-C5-C6-C7 -119°; C5-C6-C7-C8 -120° | 0.04 |
| 4 | C4-C5-C6-C7 -85°; C5-C6-C7-C8 118° | 0.09 |
| 5 | C4-C5-C6-C7 -86°; C5-C6-C7-C8 116° | 0.15 |

Fc1ccc(C/C=C/c2ccc(Cl)cc2)cc1

| conformer | shape | relative energy (kcal/mol) |
| --- | --- | --- |
| 1 | C4-C5-C6-C7 88°; C5-C6-C7-C8 -2°; C7-C8-C9-C10 -18° | 0.00 |
| 2 | C4-C5-C6-C7 127°; C5-C6-C7-C8 119°; C7-C8-C9-C10 0° | 0.01 |
| 3 | C4-C5-C6-C7 -57°; C5-C6-C7-C8 120°; C7-C8-C9-C10 8° | 0.01 |
| 4 | C4-C5-C6-C7 -116°; C5-C6-C7-C8 -118°; C7-C8-C9-C10 -9° | 0.03 |
| 5 | C4-C5-C6-C7 108°; C5-C6-C7-C8 118°; C7-C8-C9-C10 -12° | 0.16 |

Fc1ccc(C/C=C\c2cccs2)cc1

| conformer | shape | relative energy (kcal/mol) |
| --- | --- | --- |
| 1 | C4-C5-C6-C7 27°; C5-C6-C7-C8 -99°; C7-C8-C9-C10 28° | 0.00 |
| 2 | C4-C5-C6-C7 -176°; C5-C6-C7-C8 86°; C7-C8-C9-C10 172° | 0.22 |
| 3 | C4-C5-C6-C7 -103°; C5-C6-C7-C8 -131°; C7-C8-C9-C10 -37° | 0.65 |
| 4 | C4-C5-C6-C7 -97°; C5-C6-C7-C8 -143°; C7-C8-C9-C10 -30° | 0.66 |

N#C/C=C\CCCl

| conformer | shape | relative energy (kcal/mol) |
| --- | --- | --- |
| 1 | C3-C4-C5-C6 -116°; C4-C5-C6-Cl7 -64° | 0.00 |
| 2 | C3-C4-C5-C6 -124°; C4-C5-C6-Cl7 63° | 0.72 |
| 3 | C3-C4-C5-C6 -114°; C4-C5-C6-Cl7 -175° | 0.87 |
| 4 | C3-C4-C5-C6 -1°; C4-C5-C6-Cl7 -180° | 2.61 |